Conformers (calculated, isolated molecules, atoms numbered as in the SMILES, hydrogens last, ±0.4 kJ/mol)

Oc1nccc(C#CC(F)(F)F)c1O

| conformer | shape | energy above the lowest (kJ/mol) |
| --- | --- | --- |
| 1 | H15-O1-C2-N3 0°; C6-C13-O14-H18 180° | 0.00 |
| 2 | H15-O1-C2-N3 0°; C6-C13-O14-H18 1° | 7.75 |
| 3 | H15-O1-C2-N3 180°; C6-C13-O14-H18 1° | 12.12 |

N=C(CC(F)F)c1ccccc1

| conformer | shape | energy above the lowest (kJ/mol) |
| --- | --- | --- |
| 1 | N1-C2-C3-C4 66°; C2-C3-C4-F5 -176°; N1-C2-C7-C8 -143° | 0.00 |
| 2 | N1-C2-C3-C4 -106°; C2-C3-C4-F5 -175°; N1-C2-C7-C8 -170° | 2.57 |
| 3 | N1-C2-C3-C4 59°; C2-C3-C4-F5 -177°; N1-C2-C7-C8 -34° | 3.09 |
| 4 | N1-C2-C3-C4 -123°; C2-C3-C4-F5 180°; N1-C2-C7-C8 -141° | 4.22 |
| 5 | N1-C2-C3-C4 -82°; C2-C3-C4-F5 -68°; N1-C2-C7-C8 170° | 5.61 |

Cc1c(B(O)O)c(NC(=O)Nc2ncn[nH]2)c(Cl)c2ccccc12

| conformer | shape | energy above the lowest (kJ/mol) |
| --- | --- | --- |
| 1 | C2-C3-B4-O5 -119°; C3-B4-O5-H28 179°; C3-B4-O6-H29 16°; C3-C7-N8-C9 44°; C7-N8-C9-O10 -4°; hydrogen bond N16-H···O10 2.12 Å | 0.00 |
| 2 | C2-C3-B4-O5 119°; C3-B4-O5-H28 177°; C3-B4-O6-H29 -2°; C3-C7-N8-C9 -104°; C7-N8-C9-O10 170°; hydrogen bond N16-H···O10 2.09 Å | 4.08 |
| 3 | C2-C3-B4-O5 -54°; C3-B4-O5-H28 -15°; C3-B4-O6-H29 0°; C3-C7-N8-C9 -53°; C7-N8-C9-O10 11°; hydrogen bond N16-H···O10 2.12 Å | 8.79 |
| 4 | C2-C3-B4-O5 -52°; C3-B4-O5-H28 -14°; C3-B4-O6-H29 -179°; C3-C7-N8-C9 -48°; C7-N8-C9-O10 -7°; hydrogen bond N16-H···O6 2.14 Å | 15.12 |
| 5 | C2-C3-B4-O5 -48°; C3-B4-O5-H28 -179°; C3-B4-O6-H29 179°; C3-C7-N8-C9 -112°; C7-N8-C9-O10 -3°; hydrogen bond N8-H···O6 2.09 Å; hydrogen bond N16-H···O10 2.11 Å | 23.95 |